Calculated electron affinities of radicals (gas phase, 298.15 K, ±0.5 kcal/mol)

| radical | anion | electron affinity (kcal/mol) |
| --- | --- | --- |
| N=C(C[O])CC(N)=O | N=C(C[O-])CC(N)=O | 66.3 |
| N=C([CH]C(N)=O)CO | N=C([CH-]C(N)=O)CO | 59.4 |
| [NH]C(=O)CC(=N)CO | N=C(CO)CC([NH-])=O | 82.2 |
| N=C(C[O])CCCl | N=C(C[O-])CCCl | 61.5 |
| N=C([CH]C(=O)O)COC(F)(F)F | N=C([CH-]C(=O)O)COC(F)(F)F | 67.9 |
| N=C(COC(F)(F)F)CC([O])=O | N=C(COC(F)(F)F)CC(=O)[O-] | 93.3 |